Electron affinities of radicals, computed (isolated molecules, 298.15 K, from a machine-learned potential, ±2 kJ/mol)

radical: anion; electron affinity (kJ/mol)
[CH2]S(=O)(=O)c1ccnc(CO)c1: [CH2-]S(=O)(=O)c1ccnc(CO)c1; 274.1
CS(=O)(=O)c1ccnc(C[O])c1: CS(=O)(=O)c1ccnc(C[O-])c1; 251.6
CCCC[C](C)C#N: CCCC[C-](C)C#N; 116.0
[S]CC=NCCc1ccccc1: [S-]CC=NCCc1ccccc1; 230.9
COC(=O)n1nnc([Si](C)(C[N]O)CC(=O)OCO)n1: COC(=O)n1nnc([Si](C)(C[N-]O)CC(=O)OCO)n1; 101.6
COC(=O)n1nnc([Si](C)([CH]C(=O)OCO)CNO)n1: COC(=O)n1nnc([Si](C)([CH-]C(=O)OCO)CNO)n1; 299.4
CC(C)C(=S)[CH]S(C)(=O)=O: CC(C)C(=S)[CH-]S(C)(=O)=O; 305.2
[CH2]S(=O)(=O)CC(=S)C(C)C: [CH2-]S(=O)(=O)CC(=S)C(C)C; 256.5
O=C1[C](B(O)O)CCC1C1CO1: O=C1[C-](B(O)O)CCC1C1CO1; 252.6
[O]B(O)C1CCC(C2CO2)C1=O: O=C1C(B([O-])O)CCC1C1CO1; 333.5
O=C1[C](C2CO2)CCC1B(O)O: O=C1[C-](C2CO2)CCC1B(O)O; 230.7
COP(=O)(OC)C1C[C](C#N)CO1: COP(=O)(OC)C1C[C-](C#N)CO1; 178.4
CC(C)c1cc(C[O])n[nH]1: CC(C)c1cc(C[O-])n[nH]1; 181.1
CC(C)C1=CC(CO)=N[N]1: CC(C)c1cc(CO)n[n-]1; 296.9
[CH2]S(=O)(=O)c1nc(O)co1: [CH2-]S(=O)(=O)c1nc(O)co1; 270.9
CS(=O)(=O)c1nc([O])co1: CS(=O)(=O)c1nc([O-])co1; 267.6
CC(C)(C)C1=N[N]N=N1: CC(C)(C)c1nn[n-]n1; 378.4
CC(C)(O)C[S]: CC(C)(O)C[S-]; 235.4